# Conformers, calculated (gas phase, atoms numbered as in the SMILES, hydrogens last, ±0.4 kJ/mol)

## C=C(CO)CO/C=C/C=O

conformer: shape | relative energy (kJ/mol)
1: C1-C2-C3-O4 -120°; C2-C3-O4-H15 65°; C1-C2-C5-O6 -119°; C2-C5-O6-C7 -178°; C5-O6-C7-C8 -1° | 0.0
2: C1-C2-C3-O4 6°; C2-C3-O4-H15 68°; C1-C2-C5-O6 -120°; C2-C5-O6-C7 -179°; C5-O6-C7-C8 0° | 1.8
3: C1-C2-C3-O4 -129°; C2-C3-O4-H15 -173°; C1-C2-C5-O6 -4°; C2-C5-O6-C7 -180°; C5-O6-C7-C8 0° | 3.2
4: C1-C2-C3-O4 5°; C2-C3-O4-H15 68°; C1-C2-C5-O6 -135°; C2-C5-O6-C7 74°; C5-O6-C7-C8 -1° | 3.3
5: C1-C2-C3-O4 -123°; C2-C3-O4-H15 -161°; C1-C2-C5-O6 -132°; C2-C5-O6-C7 76°; C5-O6-C7-C8 0° | 3.5

## CS(=O)(=O)[C@H]1CO[C@H](Nc2c[nH]cn2)S1

1: C1-S2-C5-C6 -63°; O7-C8-N9-C10 -57°; C8-N9-C10-C11 -82° | 0.0
2: C1-S2-C5-C6 -63°; O7-C8-N9-C10 95°; C8-N9-C10-C11 167° | 0.4
3: C1-S2-C5-C6 -63°; O7-C8-N9-C10 169°; C8-N9-C10-C11 31° | 3.8
4: C1-S2-C5-C6 -174°; O7-C8-N9-C10 79°; C8-N9-C10-C11 -151° | 4.9
5: C1-S2-C5-C6 -69°; O7-C8-N9-C10 168°; C8-N9-C10-C11 152° | 7.1

## C=C[C@]1(Cl)NC[C@@H](C=O)[C@H]1SCO

1: C1-C2-C3-Cl4 133°; C6-C7-C8-O9 -150°; C7-C10-S11-C12 -84°; C10-S11-C12-O13 52°; S11-C12-O13-H25 46°; hydrogen bond O13-H···O9 2.03 Å | 0.0
2: C1-C2-C3-Cl4 -5°; C6-C7-C8-O9 -146°; C7-C10-S11-C12 -83°; C10-S11-C12-O13 51°; S11-C12-O13-H25 47°; hydrogen bond O13-H···O9 2.04 Å | 4.2
3: C1-C2-C3-Cl4 -114°; C6-C7-C8-O9 -144°; C7-C10-S11-C12 -83°; C10-S11-C12-O13 51°; S11-C12-O13-H25 48°; hydrogen bond O13-H···O9 2.03 Å | 7.3
4: C1-C2-C3-Cl4 -2°; C6-C7-C8-O9 -129°; C7-C10-S11-C12 -72°; C10-S11-C12-O13 -62°; S11-C12-O13-H25 164° | 20.3
5: C1-C2-C3-Cl4 -118°; C6-C7-C8-O9 -147°; C7-C10-S11-C12 -81°; C10-S11-C12-O13 51°; S11-C12-O13-H25 47°; hydrogen bond O13-H···O9 2.01 Å | 21.9

## NNC(=S)NF

1: H7-N1-N2-C3 57°; N1-N2-C3-S4 0°; N2-C3-N5-F6 -26° | 0.0
2: H7-N1-N2-C3 129°; N1-N2-C3-S4 -177°; N2-C3-N5-F6 -158° | 30.3
3: H7-N1-N2-C3 -38°; N1-N2-C3-S4 165°; N2-C3-N5-F6 -167° | 40.9

## CP(C)[C@H]1[C@H]2C[C@@H](/C=N/O)C[C@@H]2SCC[C@H]1C(F)(F)F

1: C1-P2-C4-C5 107°; C6-C7-C8-N9 -118°; C8-N9-O10-H33 180°; C15-C16-C17-F18 -48° | 0.0
2: C1-P2-C4-C5 92°; C6-C7-C8-N9 -117°; C8-N9-O10-H33 180°; C15-C16-C17-F18 -173° | 0.5
3: C1-P2-C4-C5 -178°; C6-C7-C8-N9 -117°; C8-N9-O10-H33 180°; C15-C16-C17-F18 -57° | 0.6
4: C1-P2-C4-C5 82°; C6-C7-C8-N9 0°; C8-N9-O10-H33 180°; C15-C16-C17-F18 -58° | 1.9
5: C1-P2-C4-C5 98°; C6-C7-C8-N9 -118°; C8-N9-O10-H33 180°; C15-C16-C17-F18 72° | 7.7

## CP(C)[C@H]1[C@H]2C[C@@H](/C=N/O)C[C@@H]2SCC[C@@H]1C(F)(F)F

1: C1-P2-C4-C5 62°; C6-C7-C8-N9 116°; C8-N9-O10-H33 -179°; C15-C16-C17-F18 -69° | 0.0
2: C1-P2-C4-C5 65°; C6-C7-C8-N9 0°; C8-N9-O10-H33 179°; C15-C16-C17-F18 170° | 1.4
3: C1-P2-C4-C5 161°; C6-C7-C8-N9 -127°; C8-N9-O10-H33 -180°; C15-C16-C17-F18 -67° | 2.5
4: C1-P2-C4-C5 62°; C6-C7-C8-N9 -120°; C8-N9-O10-H33 179°; C15-C16-C17-F18 51° | 3.7
5: C1-P2-C4-C5 156°; C6-C7-C8-N9 119°; C8-N9-O10-H33 -180°; C15-C16-C17-F18 174° | 8.9